Calculated heats of reaction (isolated molecules, 298.15 K, machine-learned potential, ±0.9 kcal/mol):

| reaction | type | reaction enthalpy (kcal/mol) | Gibbs energy of reaction (kcal/mol) |
| --- | --- | --- | --- |
| O=C(O)c1ccc2cccc(CO)c2c1 + ClCl (chlorine) = O=C(O)c1cc(Cl)c2cccc(CO)c2c1 + Cl (hydrogen chloride) | chlorination of the aromatic ring | -28.6 | -28.0 |
| O=C(O)c1ccc2cccc(Cl)c2c1 + ClCl (chlorine) = O=C(O)c1ccc2cccc(Cl)c2c1Cl + Cl (hydrogen chloride) | chlorination of the aromatic ring | -13.8 | -13.4 |
| O=C(O)c1ccc2cccc(F)c2c1 + CO (methanol) = COC(=O)c1ccc2cccc(F)c2c1 + O (water) | esterification with methanol | -5.0 | -3.8 |
| O=C(O)c1ccc2cccc([N+](=O)[O-])c2c1 + O[N+](=O)[O-] (nitric acid) = O=C(O)c1ccc2cc([N+](=O)[O-])cc([N+](=O)[O-])c2c1 + O (water) | nitration of the aromatic ring with nitric acid | -27.3 | -25.8 |